Calculated positions (Å), molecules relaxed and distorted. Atoms in the order of the SMILES, hydrogens last

**NCN(C(=O)O)c1ccc(N)cc1**

Relaxed:
atom,x (Å),y (Å),z (Å)
N1,-1.412,-1.292,-2.589
C2,-1.744,-1.453,-1.198
N3,-1.537,-0.271,-0.346
C4,-2.469,0.710,-0.441
O5,-3.483,0.636,-1.106
O6,-2.166,1.795,0.307
C7,-0.237,-0.047,0.194
C8,0.190,-0.788,1.289
C9,1.474,-0.628,1.791
C10,2.354,0.287,1.210
N11,3.663,0.410,1.677
C12,1.920,1.031,0.111
C13,0.640,0.860,-0.395
H14,-2.003,-0.586,-3.005
H15,-0.447,-1.015,-2.705
H16,-2.792,-1.724,-1.122
H17,-1.134,-2.245,-0.773
H18,-2.905,2.397,0.172
H19,-0.492,-1.486,1.754
H20,1.796,-1.210,2.645
H21,3.789,0.138,2.638
H22,4.089,1.302,1.490
H23,2.593,1.738,-0.356
H24,0.312,1.442,-1.245

1.026 eV higher:
atom,x (Å),y (Å),z (Å)
N1,-1.404,-1.297,-2.601
C2,-1.729,-1.481,-1.224
N3,-1.593,-0.234,-0.337
C4,-2.479,0.730,-0.490
O5,-3.461,0.683,-1.071
O6,-2.097,1.864,0.312
C7,-0.222,-0.064,0.215
C8,0.179,-0.765,1.308
C9,1.480,-0.622,1.783
C10,2.302,0.333,1.240
N11,3.639,0.465,1.748
C12,1.949,1.019,0.105
C13,0.652,0.917,-0.386
H14,-2.009,-0.563,-3.032
H15,-0.432,-0.988,-2.674
H16,-2.804,-1.750,-1.161
H17,-1.119,-2.342,-0.802
H18,-2.907,2.455,0.163
H19,-0.553,-1.507,1.787
H20,1.856,-1.182,2.653
H21,3.791,0.155,2.675
H22,4.184,1.321,1.487
H23,2.672,1.676,-0.326
H24,0.304,1.441,-1.269

**N#Cc1ccc(C[C@H](C#N)C(F)(F)F)cc1**

0.381 eV higher:
atom,x (Å),y (Å),z (Å)
N1,-2.125,4.221,-2.968
C2,-1.575,3.363,-2.417
C3,-0.898,2.299,-1.735
C4,-0.903,1.012,-2.279
C5,-0.251,-0.014,-1.613
C6,0.410,0.225,-0.408
C7,1.080,-0.908,0.320
C8,0.092,-1.648,1.242
C9,-0.399,-0.763,2.301
N10,-0.759,-0.027,3.115
C11,0.729,-2.886,1.856
F12,1.114,-3.726,0.892
F13,1.803,-2.579,2.582
F14,-0.128,-3.535,2.640
C15,0.411,1.512,0.124
C16,-0.238,2.549,-0.531
H17,-1.412,0.829,-3.213
H18,-0.251,-1.009,-2.039
H19,1.910,-0.541,0.921
H20,1.474,-1.630,-0.393
H21,-0.764,-1.998,0.662
H22,0.855,1.684,0.948
H23,-0.238,3.546,-0.118

Relaxed:
atom,x (Å),y (Å),z (Å)
N1,-2.125,4.221,-2.968
C2,-1.575,3.363,-2.417
C3,-0.898,2.299,-1.735
C4,-0.903,1.012,-2.279
C5,-0.251,-0.014,-1.613
C6,0.410,0.225,-0.408
C7,1.080,-0.908,0.320
C8,0.092,-1.648,1.242
C9,-0.399,-0.763,2.301
N10,-0.759,-0.027,3.115
C11,0.729,-2.886,1.856
F12,1.114,-3.726,0.892
F13,1.803,-2.579,2.582
F14,-0.128,-3.535,2.640
C15,0.411,1.512,0.124
C16,-0.238,2.549,-0.531
H17,-1.412,0.829,-3.213
H18,-0.251,-1.009,-2.039
H19,1.910,-0.541,0.921
H20,1.474,-1.630,-0.393
H21,-0.764,-1.998,0.662
H22,0.916,1.706,1.060
H23,-0.238,3.546,-0.118